# Deprotonation enthalpies (computed, gas phase, 298.15 K, machine-learned potential, ±0.5 kcal/mol)

## CCNC(N)=S

ion formed	atom	deprotonation enthalpy (kcal/mol)
CC[N-]C(N)=S	N	346.1
CCNC([NH-])=S	N	346.9

## OCCc1nnns1

ion formed	atom	deprotonation enthalpy (kcal/mol)
[O-]CCc1nnns1	O	347.8

## CN(C=O)C[N+](=O)[O-]

ion formed	atom	deprotonation enthalpy (kcal/mol)
CN(C=O)[CH-][N+](=O)[O-]	C	344.8

## O=C(CS)OCO

ion formed	atom	deprotonation enthalpy (kcal/mol)
O=C(C[S-])OCO	S	336.1
O=C([CH-]S)OCO	C	351.0

## CC(=O)NC=CCCN

ion formed	atom	deprotonation enthalpy (kcal/mol)
CC(=O)[N-]C=CCCN	N	352.5
[CH2-]C(=O)NC=CCCN	C	371.4